Relaxed molecules, calculated positions (Å). Atoms in no particular order

atom  x (Å)   y (Å)   z (Å)
S1    2.009   -1.944  1.677
C2    0.794   0.107   0.273
C3    -0.732  -1.386  -0.714
H4    1.657   -2.467  0.498
H5    -1.481  2.632   -0.394
H6    -1.003  -1.632  -2.802
C7    0.387   1.496   -0.003
O8    -1.523  -1.210  0.167
H9    -1.671  1.232   0.768
C10   0.139   2.460   1.120
C11   1.483   -0.315  1.333
C12   -0.927  -2.260  -1.916
H13   0.827   1.910   -0.902
C14   -1.017  1.955   0.306
H15   -1.836  -2.838  -1.795
H16   0.227   2.089   2.129
H17   0.462   3.479   0.978
H18   1.774   0.405   2.084
H19   -0.070  -2.915  -2.049
O20   0.499   -0.800  -0.755

Bonds of each atom but hydrogen, with their lengths:
S1: H4 1.337, C11 1.746
C2: C7 1.473, C11 1.333, O20 1.402
C3: O8 1.197, C12 1.499, O20 1.364
C7: C2 1.473, C10 1.501, H13 1.083, C14 1.509
O8: C3 1.197
C10: C7 1.501, C14 1.501, H16 1.079, H17 1.078
C11: S1 1.746, C2 1.333, H18 1.080
C12: C3 1.499, H6 1.089, H15 1.084, H19 1.087
C14: H5 1.079, C7 1.509, H9 1.079, C10 1.501
O20: C2 1.402, C3 1.364

Double bonds: C2=C11, C3=O8

SMILES: CC(=O)O/C(=C\S)C1CC1

Atoms in the order of the SMILES: C12, C3, O8, O20, C2, C11, S1, C7, C10, C14


atom  x (Å)   y (Å)   z (Å)
C1    -0.979  -0.030  -0.860
C2    0.583   0.536   1.163
C3    0.583   -1.396  -0.523
H4    -1.166  0.495   -1.792
N5    -0.687  -1.457  -1.022
N6    -0.105  3.044   1.467
H7    1.607   0.388   1.501
H8    1.116   0.704   -0.931
C9    0.454   0.123   -0.294
H10   -1.772  0.179   -0.143
H11   -1.222  -2.227  -1.384
C12   0.211   1.939   1.353
O13   1.436   -2.218  -0.324
H14   -0.061  -0.082  1.789

Bonds of each atom but hydrogen, with their lengths:
C1: H4 1.086, N5 1.466, C9 1.548, H10 1.089
C2: H7 1.088, C9 1.520, C12 1.464, H14 1.090
C3: N5 1.366, C9 1.542, O13 1.201
N5: C1 1.466, C3 1.366, H11 1.005
N6: C12 1.155
C9: C1 1.548, C2 1.520, C3 1.542, H8 1.087
C12: C2 1.464, N6 1.155
O13: C3 1.201

Double bond: C3=O13
Triple bond: N6#C12

SMILES: N#CC[C@@H]1CNC1=O

Atoms in the order of the SMILES: N6, C12, C2, C9, C1, N5, C3, O13